**Enthalpies of homolysis (calculated, isolated molecules, 298.15 K, from a machine-learned potential, ±0.5 kcal/mol)**

FC(F)(F)OCCCl:

| bond | radicals formed | enthalpy of homolysis (kcal/mol) |
| --- | --- | --- |
| C-Cl | [CH2]COC(F)(F)F + chlorine atom ([Cl]) | 83.9 |
| C-C | [CH2]OC(F)(F)F + [CH2]Cl | 88.2 |
| C-O | [O]C(F)(F)F + [CH2]CCl | 97.0 |
| C-H | FC(F)(F)O[CH]CCl + hydrogen atom ([H]) | 97.5 |
| C-H | FC(F)(F)OC[CH]Cl + hydrogen atom ([H]) | 98.4 |
| C-O | F[C](F)F + [O]CCCl | 103.9 |
| C-F | fluorine atom ([F]) + F[C](F)OCCCl | 128.2 |

FCCC(Cl)C1CO1:

| bond | radicals formed | enthalpy of homolysis (kcal/mol) |
| --- | --- | --- |
| C-Cl | FCC[CH]C1CO1 + chlorine atom ([Cl]) | 83.0 |
| C-C | [CH2]CF + Cl[CH]C1CO1 | 88.6 |
| C-C | [CH2]F + [CH2]C(Cl)C1CO1 | 92.6 |
| C-C | FCC[CH]Cl + [CH]1CO1 | 94.6 |
| C-H | FCC[C](Cl)C1CO1 + hydrogen atom ([H]) | 95.0 |
| C-H | F[CH]CC(Cl)C1CO1 + hydrogen atom ([H]) | 100.2 |
| C-H | FC[CH]C(Cl)C1CO1 + hydrogen atom ([H]) | 100.7 |
| C-H | FCCC(Cl)[C]1CO1 + hydrogen atom ([H]) | 102.0 |
| C-H | FCCC(Cl)C1[CH]O1 + hydrogen atom ([H]) | 104.8 |
| C-F | fluorine atom ([F]) + [CH2]CC(Cl)C1CO1 | 113.2 |

FCCC(Cl)CF:

| bond | radicals formed | enthalpy of homolysis (kcal/mol) |
| --- | --- | --- |
| C-Cl | FC[CH]CCF + chlorine atom ([Cl]) | 85.2 |
| C-C | FCC[CH]Cl + [CH2]F | 89.9 |
| C-C | [CH2]CF + FC[CH]Cl | 90.0 |
| C-C | [CH2]F + [CH2]C(Cl)CF | 93.1 |
| C-H | FCC[C](Cl)CF + hydrogen atom ([H]) | 97.4 |
| C-H | F[CH]C(Cl)CCF + hydrogen atom ([H]) | 99.0 |
| C-H | F[CH]CC(Cl)CF + hydrogen atom ([H]) | 100.5 |
| C-H | FC[CH]C(Cl)CF + hydrogen atom ([H]) | 101.2 |
| C-F | [CH2]C(Cl)CCF + fluorine atom ([F]) | 111.6 |
| C-F | fluorine atom ([F]) + [CH2]CC(Cl)CF | 113.3 |

N#CC(Cl)CB(O)O:

| bond | radicals formed | enthalpy of homolysis (kcal/mol) |
| --- | --- | --- |
| C-Cl | N#C[CH]CB(O)O + chlorine atom ([Cl]) | 70.4 |
| C-C | N#C[CH]Cl + [CH2]B(O)O | 77.7 |
| C-H | N#C[C](Cl)CB(O)O + hydrogen atom ([H]) | 88.1 |
| C-H | N#CC(Cl)[CH]B(O)O + hydrogen atom ([H]) | 96.7 |
| C-B | [CH2]C(Cl)C#N + O[B]O | 105.2 |
| C-C | [C]#N + OB(O)C[CH]Cl | 111.4 |
| O-H | N#CC(Cl)CB([O])O + hydrogen atom ([H]) | 116.4 |
| B-O | N#CC(Cl)C[B]O + hydroxyl radical ([OH]) | 149.7 |